Computed bond strengths (gas phase, 298.15 K, some bonds left out, from a machine-learned potential, ±2 kJ/mol)

NNc1cncc(O)c1:

bond: radicals formed; bond dissociation enthalpy (kJ/mol)
- N-N: [NH2] (amino radical) + [NH]c1cncc(O)c1; 228.0
- N-H: N[N]c1cncc(O)c1 + [H] (hydrogen atom); 316.8
- N-H: [NH]Nc1cncc(O)c1 + [H] (hydrogen atom); 335.2
- C-N: [NH]N + Oc1c[c]cnc1; 352.6
- O-H: NNc1cncc([O])c1 + [H] (hydrogen atom); 362.9
- C-H: NNc1[c]ncc(O)c1 + [H] (hydrogen atom); 448.7
- C-H: NNc1cn[c]c(O)c1 + [H] (hydrogen atom); 449.0
- C-O: NNc1c[c]cnc1 + [OH] (hydroxyl radical); 466.5
- C-H: NNc1[c]c(O)cnc1 + [H] (hydrogen atom); 478.2

NNc1cnccn1:

- N-N: [NH2] (amino radical) + [NH]c1cnccn1; 244.7
- N-H: N[N]c1cnccn1 + [H] (hydrogen atom); 308.8
- N-H: [NH]Nc1cnccn1 + [H] (hydrogen atom); 339.3
- C-N: [NH]N + [c]1cnccn1; 356.6
- C-H: NNc1[c]nccn1 + [H] (hydrogen atom); 441.2
- C-H: NNc1cnc[c]n1 + [H] (hydrogen atom); 451.7
- C-H: NNc1cn[c]cn1 + [H] (hydrogen atom); 459.5

NNc1cncn1CO:

- N-N: [NH2] (amino radical) + [NH]c1cncn1CO; 185.5
- N-H: N[N]c1cncn1CO + [H] (hydrogen atom); 304.8
- N-H: [NH]Nc1cncn1CO + [H] (hydrogen atom); 339.5
- C-N: [NH]N + OCn1[c]cnc1; 388.7
- C-O: [CH2]n1cncc1NN + [OH] (hydroxyl radical); 394.8
- C-H: NNc1cncn1[CH]O + [H] (hydrogen atom); 396.5
- O-H: NNc1cncn1C[O] + [H] (hydrogen atom); 456.8
- C-H: NNc1cn[c]n1CO + [H] (hydrogen atom); 487.4
- C-H: NNc1[c]ncn1CO + [H] (hydrogen atom); 489.4

NNc1cncnc1:

- N-N: [NH2] (amino radical) + [NH]c1cncnc1; 229.3
- N-H: N[N]c1cncnc1 + [H] (hydrogen atom); 316.4
- N-H: [NH]Nc1cncnc1 + [H] (hydrogen atom); 337.4
- C-N: [NH]N + [c]1cncnc1; 352.4
- C-H: NNc1[c]ncnc1 + [H] (hydrogen atom); 441.4
- C-H: NNc1cn[c]nc1 + [H] (hydrogen atom); 460.6